Computed geometry and vibrations (gas phase, Å, at the energy minimum)

Cc1cc(Cl)ccc1N[C@@H]1CS[C@@H]2CCO[C@H]2C1, C14H18ClNOS

36
C14H18ClNOS
C 3.421 -1.209 -1.363
H -3.006 -1.053 3.699
H -2.741 2.053 -0.909
H -1.236 2.869 -1.364
C 1.743 -2.113 -2.831
H 2.366 0.752 0.988
H 2.910 1.807 -0.312
H -1.240 -1.116 3.837
C -1.987 0.829 3.154
C 3.023 -2.148 -2.306
H 4.425 -1.250 -0.961
S -1.338 2.525 0.974
H -1.180 -1.376 -0.654
H -1.022 1.187 3.512
C 2.546 -0.223 -0.928
C 2.983 0.793 0.086
H -3.149 1.026 1.345
Cl 4.139 -3.370 -2.823
H -0.138 -1.111 -2.824
H 0.673 1.317 -0.213
H -1.309 0.579 -2.211
O -2.021 -1.230 1.920
H -2.770 1.331 3.716
H -2.715 -0.514 -0.547
C -1.644 -0.438 -0.347
N 0.391 0.850 -1.061
C -2.072 -0.713 3.257
H 1.438 -2.845 -3.564
H -0.356 -0.152 1.345
C 0.857 -1.131 -2.404
C -1.433 -0.214 1.128
H 4.014 0.619 0.384
C -2.100 1.044 1.652
C -1.052 0.731 -1.160
C 1.240 -0.178 -1.456
C -1.661 2.073 -0.756

Vibrational wavenumbers, cm⁻¹: 22, 40, 62, 78, 105, 133, 151, 186, 205, 216, 244, 276, 278, 322, 325, 349, 369, 405, 440, 450, 457, 516, 527, 546, 564, 600, 649, 685, 696, 723, 734, 808, 822, 834, 839, 873, 879, 893, 906, 946, 949, 952, 982, 1014, 1025, 1028, 1059, 1082, 1095, 1108, 1126, 1131, 1154, 1168, 1188, 1210, 1224, 1244, 1258, 1260, 1281, 1292, 1295, 1302, 1321, 1338, 1345, 1355, 1362, 1374, 1390, 1416, 1436, 1442, 1458, 1484, 1494, 1495, 1504, 1522, 1533, 1546, 1630, 1654, 2960, 3018, 3034, 3036, 3042, 3045, 3058, 3067, 3075, 3104, 3108, 3123, 3130, 3133, 3192, 3196, 3214, 3571
Zero-point energy: 788 kJ/mol
Entropy at 298.15 K (vibrations below 60 cm^-1 counted as 60): 543.8 J/(mol K)
Rotational constants (GHz): 0.695, 0.167, 0.159

Cc1cc(Cl)ccc1N[C@@H]1CS[C@H]2CCO[C@@H]2C1, C14H18ClNOS

36
C14H18ClNOS
H 3.137 2.217 0.732
H -1.152 -4.539 -2.787
C 0.190 2.853 3.982
C -0.624 1.776 3.681
C -0.655 -2.700 -1.705
H 0.987 -0.490 -1.932
H -0.289 0.730 -2.057
C -0.973 -1.298 -2.188
H -0.795 -3.134 -4.694
H -2.538 -3.572 -2.274
N 0.769 0.810 0.383
C 0.185 -1.549 0.524
H 2.993 3.870 1.337
H -2.005 -1.059 -1.895
C -0.447 1.100 2.478
C 1.175 3.260 3.090
H -1.390 1.464 4.375
C -0.039 -0.248 -1.640
H 0.149 -1.476 1.610
H 1.803 4.104 3.339
C 1.365 2.593 1.889
C 0.543 1.491 1.573
H -2.434 -2.539 -4.380
H 2.014 3.344 -0.025
C -1.516 -3.525 -2.649
H 1.229 1.351 -0.329
C -1.445 -2.686 -3.945
S -0.961 -2.870 0.056
H -1.096 0.265 2.257
H 0.404 -2.895 -1.894
C -0.147 -0.195 -0.116
C 2.435 3.029 0.933
Cl -0.013 3.702 5.480
H -1.179 0.066 0.144
O -0.879 -1.413 -3.596
H 1.200 -1.836 0.245

Vibrational wavenumbers, cm⁻¹: 27, 43, 51, 80, 107, 138, 182, 187, 203, 204, 214, 248, 261, 322, 323, 345, 354, 372, 406, 426, 446, 453, 477, 536, 561, 567, 615, 678, 693, 728, 782, 812, 824, 831, 837, 857, 891, 894, 906, 949, 949, 966, 1010, 1013, 1018, 1059, 1060, 1094, 1110, 1118, 1121, 1140, 1161, 1172, 1188, 1216, 1224, 1241, 1254, 1261, 1271, 1284, 1293, 1302, 1310, 1343, 1346, 1361, 1376, 1384, 1395, 1415, 1432, 1442, 1470, 1480, 1494, 1503, 1504, 1520, 1534, 1546, 1630, 1653, 2968, 3001, 3017, 3028, 3034, 3048, 3048, 3068, 3075, 3086, 3103, 3119, 3132, 3133, 3192, 3200, 3215, 3621
Zero-point energy: 787 kJ/mol
Entropy at 298.15 K (vibrations below 60 cm^-1 counted as 60): 549.0 J/(mol K)
Rotational constants (GHz): 0.931, 0.131, 0.121

CN[C@@H]1CN[C@@H]2C[C@@H](Cl)[C@@]2(C(F)F)[C@H]1N, C9H16ClF2N3

31
C9H16ClF2N3
C -0.694 0.124 1.575
H -0.597 2.831 -0.254
H 0.441 -0.553 3.360
H 1.908 0.384 0.264
H -1.743 -0.037 1.292
N 1.046 1.303 -1.519
H -1.931 1.697 -0.013
C -0.292 0.884 -1.111
C -0.447 -0.791 2.786
C 0.112 -0.807 0.686
C -0.346 -0.641 -0.774
H 0.698 -2.564 1.966
N -0.311 1.503 1.348
H -0.757 2.125 2.011
H 2.335 1.355 -3.158
C 1.385 0.905 -2.877
N -1.734 -1.055 -0.953
C -0.150 -1.924 1.758
F 2.219 -1.570 0.002
H -1.297 -0.958 3.441
H 1.506 -0.175 -2.933
H -1.987 -0.958 -1.927
H 1.107 2.309 -1.442
H 0.342 -1.165 -1.443
C 1.622 -0.559 0.709
H 0.625 1.201 -3.612
C -0.840 1.799 0.003
F 2.158 -0.627 1.961
Cl -1.534 -3.022 1.513
H -0.990 1.013 -1.955
H -1.855 -2.027 -0.703

Vibrational wavenumbers, cm⁻¹: 47, 72, 82, 113, 153, 165, 196, 216, 234, 253, 277, 302, 307, 320, 356, 373, 406, 475, 479, 497, 539, 605, 616, 641, 705, 728, 775, 781, 839, 882, 910, 934, 947, 956, 992, 1040, 1051, 1061, 1080, 1097, 1110, 1136, 1148, 1160, 1162, 1176, 1186, 1194, 1210, 1220, 1266, 1274, 1289, 1318, 1326, 1346, 1356, 1379, 1390, 1396, 1420, 1434, 1457, 1461, 1465, 1484, 1497, 1505, 1512, 1528, 1655, 2918, 2968, 2981, 2996, 3033, 3069, 3087, 3102, 3130, 3152, 3176, 3202, 3507, 3511, 3534, 3598
Zero-point energy: 687 kJ/mol
Entropy at 298.15 K (vibrations below 60 cm^-1 counted as 60): 497.0 J/(mol K)
Rotational constants (GHz): 0.739, 0.446, 0.415

CN[C@@H]1CN[C@@H]2C[C@@H](Cl)[C@]2(C(F)F)[C@@H]1N, C9H16ClF2N3

31
C9H16ClF2N3
F 1.227 2.761 2.009
H 0.642 0.865 3.248
C 0.348 1.088 0.553
N -1.152 -1.300 -0.915
C -0.759 0.732 1.577
H 0.182 3.258 0.388
H 0.364 -1.757 0.993
C 0.884 2.497 0.720
H -1.365 1.526 -2.269
H 0.893 1.301 -1.484
H 2.190 -0.739 -1.025
H -0.601 -3.324 -1.047
C 1.295 -1.285 -0.717
H -1.124 -2.634 -2.587
C -1.300 -2.626 -1.504
Cl -1.829 2.018 2.189
C 1.243 0.037 1.303
C 0.298 0.140 2.519
C 0.065 -0.618 -1.338
H 1.406 -2.306 -1.078
H 2.269 0.366 1.457
H -2.306 -2.993 -1.312
H 0.170 -0.654 -2.436
H 0.043 -0.797 3.009
C 0.058 0.864 -0.933
F 2.033 2.630 -0.005
H -1.941 -0.735 -1.200
N 1.232 -1.301 0.735
H -1.932 1.390 -0.731
H -1.406 -0.038 1.171
N -1.126 1.635 -1.292

Vibrational wavenumbers, cm⁻¹: 68, 74, 80, 115, 125, 149, 208, 212, 218, 233, 271, 303, 307, 324, 333, 365, 418, 430, 483, 505, 569, 599, 620, 664, 700, 727, 783, 788, 856, 876, 884, 912, 942, 986, 1004, 1017, 1029, 1063, 1079, 1095, 1106, 1126, 1134, 1148, 1163, 1173, 1186, 1211, 1230, 1244, 1265, 1285, 1302, 1306, 1319, 1331, 1349, 1377, 1384, 1388, 1408, 1418, 1429, 1464, 1483, 1492, 1495, 1510, 1524, 1532, 1653, 2916, 2978, 3044, 3053, 3084, 3085, 3087, 3098, 3129, 3133, 3134, 3171, 3500, 3508, 3521, 3596
Zero-point energy: 687 kJ/mol
Entropy at 298.15 K (vibrations below 60 cm^-1 counted as 60): 499.7 J/(mol K)
Rotational constants (GHz): 0.754, 0.444, 0.400

CN[C@@H]1CN[C@@H]2C[C@H](Cl)[C@@]2(C(F)F)[C@@H]1N, C9H16ClF2N3

31
C9H16ClF2N3
H 0.696 -0.991 -1.857
F 0.839 2.728 -0.562
H -3.005 -0.785 0.377
Cl -1.282 2.495 -2.944
F -1.224 2.528 0.119
C -0.461 1.008 -2.446
C 1.291 -1.422 0.383
H 1.902 -1.645 1.256
C -0.057 1.841 -0.041
H 1.556 1.866 -2.435
H -0.609 -2.092 1.089
H -0.414 -1.940 3.378
H 1.431 0.497 -3.575
N -2.329 -0.034 0.385
H 1.239 -1.326 3.265
H 2.225 0.399 0.150
H 0.298 1.548 0.942
N 1.975 -0.398 -0.424
C 1.015 -0.035 -1.430
C 0.191 -1.031 3.263
C -0.153 -1.113 0.859
H 1.264 -2.329 -0.226
H -2.728 0.753 -0.105
H 0.029 -0.395 4.131
N -0.134 -0.285 2.057
H -0.964 0.195 -2.965
C 1.079 0.915 -2.636
H -1.069 0.101 2.149
C -0.286 0.637 -0.944
C -1.073 -0.460 -0.229
H -1.242 -1.232 -0.988

Vibrational wavenumbers, cm⁻¹: 70, 79, 103, 115, 135, 162, 191, 207, 226, 243, 258, 282, 309, 327, 344, 364, 396, 424, 490, 501, 544, 597, 623, 649, 698, 767, 823, 830, 844, 864, 923, 933, 949, 952, 988, 1027, 1048, 1064, 1084, 1094, 1100, 1134, 1141, 1156, 1160, 1191, 1196, 1204, 1212, 1247, 1254, 1283, 1303, 1305, 1320, 1336, 1363, 1385, 1389, 1425, 1427, 1442, 1450, 1464, 1483, 1495, 1503, 1512, 1519, 1526, 1654, 2900, 2968, 2988, 3011, 3038, 3082, 3098, 3107, 3113, 3127, 3144, 3192, 3479, 3515, 3522, 3613
Zero-point energy: 688 kJ/mol
Entropy at 298.15 K (vibrations below 60 cm^-1 counted as 60): 496.3 J/(mol K)
Rotational constants (GHz): 0.896, 0.420, 0.374